Computed reaction energies (gas phase, 298.15 K, machine-learned potential, ±3 kJ/mol):

reaction,type,heat of reaction (kJ/mol),ΔG (kJ/mol)
CC1CCCC1CN + ClCl ⇌ NCC1CCCC1CCl + Cl,chlorination of a saturated carbon,-122.0,-117.7
CC1CCCC1CN + C ⇌ CC1CCCC1C + CN,exchange of groups with methane,18.0,11.5
CC1CCCC1CN + ClCl ⇌ CC1CCCC1(Cl)CN + Cl,chlorination of a saturated carbon,-146.0,-140.2
Nc1cnccc1-c1ccccc1 + O[N+](=O)[O-] ⇌ Nc1cnccc1-c1ccc([N+](=O)[O-])cc1 + O,nitration of the aromatic ring with nitric acid,-125.7,-119.6
Nc1cnccc1-c1ccccc1 + ClCl ⇌ Nc1cnccc1-c1cccc(Cl)c1 + Cl,chlorination of the aromatic ring,-122.3,-119.7
Nc1cnccc1-c1ccccc1 + O[N+](=O)[O-] ⇌ Nc1cnccc1-c1ccccc1[N+](=O)[O-] + O,nitration of the aromatic ring with nitric acid,-109.9,-104.5
Nc1cnccc1-c1ccccc1 + ClCl ⇌ Nc1cncc(Cl)c1-c1ccccc1 + Cl,chlorination of the aromatic ring,-117.1,-115.2